Calculated reaction energies (gas phase, 298.15 K, ±5 kJ/mol)

| reaction | heat of reaction (kJ/mol) |
| --- | --- |
| C#Cc1nc(C)c(B(OCc2ccncc2)OC(=O)O)cc1Cl + Cl → C#Cc1ccc(B(OCc2ccncc2)OC(=O)O)c(C)n1 + ClCl | 115 |
| C#Cc1ccc(B(OCc2ccncc2)OC(=O)OC)c(C)n1 + O → C#Cc1ccc(B(OCc2ccncc2)OC(=O)O)c(C)n1 + CO | 18 |
| CC + NC(=O)c1ccc2cccc(OC=O)c2c1 → CC(=O)Oc1cccc2ccc(C(N)=O)cc12 + C | -44 |
| CC(=O)Oc1ccc([N+](=O)[O-])c2ccc(C(N)=O)cc12 + O → CC(=O)Oc1cccc2ccc(C(N)=O)cc12 + O[N+](=O)[O-] | 109 |